Calculated conformers (isolated molecules, atoms numbered as in the SMILES, hydrogens last, ±0.1 kcal/mol):

**CC(C)(C)N1C[C@H](S)CC1=O**

conformer,shape,relative energy (kcal/mol)
1,C1-C2-N5-C6 -98°; C6-C7-S8-H24 -60°,0.00
2,C1-C2-N5-C6 -145°; C6-C7-S8-H24 -64°,0.08
3,C1-C2-N5-C6 -25°; C6-C7-S8-H24 68°,0.22
4,C1-C2-N5-C6 -143°; C6-C7-S8-H24 173°,0.47
5,C1-C2-N5-C6 -98°; C6-C7-S8-H24 65°,0.70

**CC(=O)CCN(C)C(=O)CC(C)=O**

conformer,shape,relative energy (kcal/mol)
1,C1-C2-C4-C5 87°; C2-C4-C5-N6 55°; C4-C5-N6-C7 73°; C5-N6-C8-O9 0°; N6-C8-C10-C11 -81°,0.00
2,C1-C2-C4-C5 -87°; C2-C4-C5-N6 -54°; C4-C5-N6-C7 -70°; C5-N6-C8-O9 10°; N6-C8-C10-C11 -81°,0.54
3,C1-C2-C4-C5 -170°; C2-C4-C5-N6 67°; C4-C5-N6-C7 -112°; C5-N6-C8-O9 2°; N6-C8-C10-C11 -88°,0.64
4,C1-C2-C4-C5 159°; C2-C4-C5-N6 -173°; C4-C5-N6-C7 -69°; C5-N6-C8-O9 -167°; N6-C8-C10-C11 -89°,1.46
5,C1-C2-C4-C5 -170°; C2-C4-C5-N6 -175°; C4-C5-N6-C7 96°; C5-N6-C8-O9 3°; N6-C8-C10-C11 -86°,1.62

**CN[C@]12CCCC[C@H]1OCC[C@H]2C(=O)N[C@H]1NC[C@H]2CC[C@H]2N1**

conformer,shape,relative energy (kcal/mol)
1,C1-N2-C3-C4 165°; C11-C12-C13-O14 3°; C12-C13-N15-C16 -167°; C13-N15-C16-N17 71°; hydrogen bond N15-H···N2 1.98 Å,0.00
2,C1-N2-C3-C4 174°; C11-C12-C13-O14 -166°; C12-C13-N15-C16 -179°; C13-N15-C16-N17 176°; hydrogen bond N2-H···O14 2.19 Å; hydrogen bond N23-H···O14 2.26 Å,2.75
3,C1-N2-C3-C4 -43°; C11-C12-C13-O14 -129°; C12-C13-N15-C16 -178°; C13-N15-C16-N17 171°,3.12
4,C1-N2-C3-C4 178°; C11-C12-C13-O14 -126°; C12-C13-N15-C16 179°; C13-N15-C16-N17 68°,3.38
5,C1-N2-C3-C4 -47°; C11-C12-C13-O14 -120°; C12-C13-N15-C16 173°; C13-N15-C16-N17 68°; hydrogen bond N15-H···O9 1.91 Å; hydrogen bond N17-H···O14 2.24 Å,6.13

**CN[C@]12CCCC[C@H]1OCC[C@@H]2C(=O)N[C@@H]1NC[C@H]2CC[C@H]2N1**

conformer,shape,relative energy (kcal/mol)
1,C1-N2-C3-C4 -37°; C11-C12-C13-O14 -30°; C12-C13-N15-C16 172°; C13-N15-C16-N17 -172°; hydrogen bond N23-H···O14 2.23 Å,0.00
2,C1-N2-C3-C4 -66°; C11-C12-C13-O14 45°; C12-C13-N15-C16 -178°; C13-N15-C16-N17 -66°; hydrogen bond N15-H···N2 1.92 Å,0.08
3,C1-N2-C3-C4 -35°; C11-C12-C13-O14 -32°; C12-C13-N15-C16 173°; C13-N15-C16-N17 -95°,0.76
4,C1-N2-C3-C4 -173°; C11-C12-C13-O14 -46°; C12-C13-N15-C16 175°; C13-N15-C16-N17 -176°; hydrogen bond N23-H···O14 2.28 Å,1.25
5,C1-N2-C3-C4 163°; C11-C12-C13-O14 -28°; C12-C13-N15-C16 157°; C13-N15-C16-N17 -84°,1.58